## Conformers of O=C(O)c1cccc(C2CCC2)c1, calculated (isolated molecules, atoms numbered as in the SMILES, hydrogens last, ±0.4 kJ/mol)

conformer: shape, energy above the lowest (kJ/mol)
- 1: O1-C2-O3-H14 0°; O1-C2-C4-C5 0°; C7-C8-C9-C10 -127°, 0.0
- 2: O1-C2-O3-H14 0°; O1-C2-C4-C5 180°; C7-C8-C9-C10 -52°, 0.1
- 3: O1-C2-O3-H14 0°; O1-C2-C4-C5 0°; C7-C8-C9-C10 53°, 0.3
- 4: O1-C2-O3-H14 0°; O1-C2-C4-C5 180°; C7-C8-C9-C10 38°, 0.4
- 5: O1-C2-O3-H14 0°; O1-C2-C4-C5 1°; C7-C8-C9-C10 143°, 0.6